Geometry, calculated (gas phase, Å, at the energy minimum)

23
C8H11NO2Si
C -0.163 1.833 -1.625
H -2.428 1.709 0.067
C -0.351 -2.994 -0.335
H -0.937 -1.774 -1.992
H 3.274 1.536 0.229
C -0.799 -1.814 -0.919
Si -1.644 0.904 -0.880
C -0.430 -2.086 1.749
H 2.453 0.202 1.041
C 1.139 1.676 0.315
N -0.163 -3.144 0.978
H -0.025 1.558 -2.668
O 1.110 1.528 -1.012
H -1.058 -0.046 1.942
C -1.071 -0.703 -0.116
H 2.583 1.763 1.863
H -0.278 -2.224 2.812
C -0.876 -0.864 1.258
H -0.136 -3.860 -0.947
C 2.459 1.283 0.899
H -2.506 0.559 -2.035
O 0.178 2.049 0.948
H -0.331 2.910 -1.573

Structure: CC(=O)OC[SiH2]c1ccncc1

17
C4H8F2O2Si
C -0.613 -3.012 0.155
C -0.289 2.291 0.760
O 0.532 -1.182 -0.822
Si 1.180 0.377 -0.762
H -0.492 1.584 1.559
H -1.122 1.213 -0.864
C -0.165 1.668 -0.602
F 0.864 2.956 1.063
H -1.224 -3.265 1.013
H -1.172 -3.147 -0.768
H 0.257 -3.665 0.110
H 1.831 0.489 -2.073
F -1.282 3.225 0.760
C -0.149 -1.595 0.259
O -0.341 -0.861 1.201
H 0.020 2.474 -1.314
H 2.164 0.448 0.325

Structure: CC(=O)O[SiH2]CC(F)F

26
C6H16O2Si2
H 0.146 -3.214 1.120
C -0.055 -2.220 1.523
H 2.340 3.705 0.327
C 1.304 3.466 0.101
H 2.612 -0.053 -2.318
H -0.293 -0.411 -2.029
Si 1.910 -0.271 -1.043
H -3.177 -2.003 0.577
H -3.005 -1.268 -1.017
C -2.503 -1.890 -0.274
H -0.296 0.961 1.450
H 0.826 4.289 -0.418
H 0.366 -2.001 -1.658
H 2.737 -1.118 -0.165
H -0.691 -2.340 2.402
C 0.226 -0.989 -1.260
H 0.795 3.276 1.045
C 1.242 2.231 -0.741
O 1.893 1.192 -0.192
Si -0.880 -1.129 0.250
O 0.668 2.138 -1.800
H 0.895 -1.798 1.856
H -2.352 -2.877 -0.713
H -1.540 1.267 0.231
H -1.968 0.497 1.759
C -1.199 0.559 0.988

Structure: CC(=O)O[SiH2]C[Si](C)(C)C

26
C9H13NO2Si
C 0.586 0.774 -0.843
C 1.252 -3.099 -0.029
C -1.100 1.610 0.626
H 0.875 0.211 -1.721
C 1.222 2.116 1.066
H -2.720 0.779 -1.404
C -0.127 2.223 1.404
H -3.103 -1.214 0.680
H -1.461 -0.027 -2.333
H 1.894 3.472 2.416
C -0.766 0.876 -0.512
Si -2.297 -1.452 -0.528
C -1.818 0.167 -1.323
H -0.415 2.787 2.282
H 1.670 -2.310 0.595
C 1.566 1.383 -0.069
H 2.608 1.291 -0.350
C 0.054 -2.554 -0.739
H -3.018 -2.345 -1.450
H 0.955 -3.915 0.626
H -2.141 1.708 0.911
H 1.989 -3.434 -0.750
O -0.033 -2.381 -1.931
N 2.210 2.680 1.882
H 3.065 2.895 1.396
O -0.947 -2.242 0.099

Structure: CC(=O)O[SiH2]Cc1ccc(N)cc1

21
C7H10O2SSi
H 1.327 -1.388 -0.618
C -0.415 -2.636 -0.033
H 0.199 3.284 -1.200
H 0.787 0.627 -2.218
H 1.021 1.515 3.142
C 0.257 -1.534 -0.635
Si -0.538 2.087 -0.764
C -1.768 -2.577 -0.196
C 1.347 0.761 2.430
H -2.513 -3.277 0.140
C 1.142 1.258 1.035
H 0.086 -3.438 0.488
C -0.595 -0.660 -1.253
H 0.726 -0.122 2.576
O -0.116 1.676 0.812
C -0.260 0.638 -1.917
O 1.984 1.283 0.169
S -2.228 -1.185 -1.084
H 2.391 0.514 2.585
H -0.861 0.789 -2.816
H -1.973 2.384 -0.642

Structure: CC(=O)O[SiH2]Cc1cccs1

13
C3H7BrOSi
H 1.522 -1.488 1.342
H -1.460 1.171 -1.897
O 0.727 -1.007 -1.521
H 0.625 -1.013 2.802
H 0.093 1.094 -2.783
C 0.833 -0.763 1.766
H -1.456 -1.805 0.632
C -0.023 -0.166 -1.056
Si -0.689 -0.545 0.703
H -0.042 1.949 -1.219
H -1.532 0.537 1.245
C -0.376 1.089 -1.802
Br 1.778 0.946 1.787

Structure: CC(=O)[SiH2]CBr